Enthalpies of isomers (computed, isolated molecules, 298.15 K):

C4H6BrNO (±0.17 kcal/mol)

isomer,enthalpy above the lowest of these (kcal/mol)
O=CC/C=N/CBr,0.0
O=CC/C=N\CBr,2.9

C6H6O2 (±0.18 kcal/mol)

isomer,enthalpy above the lowest of these (kcal/mol)
C#CC/C=C/C(=O)O,0.0
C#CC/C=C\C(=O)O,1.9

C17H31N5OSi (±1 kcal/mol)

isomer,enthalpy above the lowest of these (kcal/mol)
CC(C)(C)CC(C)(C)c1nc[nH]c1[C@@H](Nc1nnco1)[Si](C)(C)C,0.0
Cc1cnc(C[C@@H](O)[C@@]2([Si](C)(C)C)CNCC[C@H]3NNC[C@@H]32)cn1,26.5

C8H8ClN3O4 (±0.3 kcal/mol)

isomer,enthalpy above the lowest of these (kcal/mol)
CC(=O)N[C@@]1(C(=O)Oc2ncno2)C[C@H]1Cl,0.0
CC(=O)N[C@@]1(C(=O)Oc2ncno2)C[C@@H]1Cl,2.7